## Calculated effects of one substituent (gas phase, 298.15 K, ±2 kJ/mol)

### Bond dissociation enthalpy

| substituent | molecule | product | bond dissociation enthalpy (kJ/mol) |
| --- | --- | --- | --- |
| isopropyl | CC(C)c1cscc1C#N | CC(C)c1[c]scc1C#N + [H] | 492 |
| cyclopropyl | N#Cc1cscc1C1CC1 | N#Cc1cs[c]c1C1CC1 + [H] | 495 |
| acetoxy | CC(=O)Oc1cscc1C#N | CC(=O)Oc1[c]scc1C#N + [H] | 495 |
| vinyl | C=Cc1cscc1C#N | C=Cc1[c]scc1C#N + [H] | 495 |
| aminomethyl | N#Cc1cscc1CN | N#Cc1cs[c]c1CN + [H] | 496 |
| H | N#Cc1ccsc1 | N#Cc1c[c]sc1 + [H] | 496 |
| mercapto | N#Cc1cscc1S | N#Cc1cs[c]c1S + [H] | 499 |
| cyano | N#Cc1cscc1C#N | N#Cc1[c]scc1C#N + [H] | 503 |
| chloro | N#Cc1cscc1Cl | N#Cc1cs[c]c1Cl + [H] | 503 |
| formyl | N#Cc1cscc1C=O | N#Cc1cs[c]c1C=O + [H] | 503 |
| carbamoyl | N#Cc1cscc1C(N)=O | N#Cc1cs[c]c1C(N)=O + [H] | 505 |
| fluoro | N#Cc1cscc1F | N#Cc1cs[c]c1F + [H] | 506 |

### Deprotonation enthalpy

| substituent | molecule | product | deprotonation enthalpy (kJ/mol) |
| --- | --- | --- | --- |
| 4-nitrophenyl | CS(=O)CC=C=Cc1ccc([N+](=O)[O-])cc1 | CS(=O)[CH-]C=C=Cc1ccc([N+](=O)[O-])cc1 | 1462 |
| methoxycarbonyl | COC(=O)C=C=CCS(C)=O | COC(=O)C=C=C[CH-]S(C)=O | 1486 |
| ethynyl | C#CC=C=CCS(C)=O | C#CC=C=C[CH-]S(C)=O | 1493 |
| 4-methoxyphenyl | COc1ccc(C=C=CCS(C)=O)cc1 | COc1ccc(C=C=C[CH-]S(C)=O)cc1 | 1500 |
| propynyl | CC#CC=C=CCS(C)=O | CC#CC=C=C[CH-]S(C)=O | 1501 |
| H | C=C=CCS(C)=O | C=C=C[CH-]S(C)=O | 1520 |